**Vibrations, computed (gas phase, harmonic)**

Cc1cc(C(=O)O)c(F)c(N(C)C)n1, C9H11FN2O2

Harmonic vibrations (cm^-1): 30, 66, 86, 96, 134, 155, 172, 191, 211, 258, 294, 317, 335, 350, 380, 415, 434, 483, 510, 560, 624, 643, 662, 670, 767, 793, 805, 872, 889, 947, 1019, 1059, 1065, 1084, 1127, 1147, 1176, 1200, 1233, 1248, 1265, 1323, 1345, 1410, 1437, 1444, 1451, 1475, 1486, 1488, 1498, 1503, 1506, 1513, 1544, 1616, 1658, 1796, 2993, 3010, 3050, 3099, 3100, 3121, 3142, 3158, 3188, 3222, 3768
Zero-point energy: 515 kJ/mol
Entropy at 298.15 K (vibrations below 60 cm^-1 counted as 60): 487.9 J/(mol K)
Rotational constants (GHz): 0.965, 0.566, 0.367

Cc1cc(C(=O)O)c(O)c([C@@H](C)C/C=N/O)c1, C12H15NO4

Harmonic vibrations (cm^-1): 29, 42, 55, 64, 76, 95, 142, 162, 165, 182, 212, 235, 273, 300, 333, 344, 364, 379, 392, 394, 438, 454, 476, 505, 563, 578, 603, 622, 653, 699, 758, 784, 807, 819, 850, 883, 897, 928, 941, 959, 967, 973, 1025, 1053, 1068, 1092, 1122, 1144, 1169, 1202, 1240, 1250, 1274, 1278, 1289, 1313, 1341, 1359, 1389, 1414, 1418, 1424, 1439, 1446, 1464, 1479, 1495, 1502, 1504, 1513, 1514, 1655, 1665, 1706, 1744, 3036, 3040, 3040, 3052, 3101, 3104, 3110, 3113, 3125, 3130, 3181, 3205, 3486, 3776, 3847
Zero-point energy: 680 kJ/mol
Entropy at 298.15 K (vibrations below 60 cm^-1 counted as 60): 556.1 J/(mol K)
Rotational constants (GHz): 0.766, 0.237, 0.190

Cc1cc(C(=O)O)c2ocnc2c1, C9H7NO3

Harmonic vibrations (cm^-1): 24, 47, 126, 143, 161, 253, 274, 336, 369, 388, 462, 474, 516, 599, 616, 643, 658, 695, 767, 798, 817, 885, 897, 927, 942, 952, 1011, 1042, 1068, 1116, 1142, 1173, 1220, 1258, 1303, 1326, 1367, 1397, 1422, 1461, 1495, 1498, 1524, 1569, 1657, 1667, 1798, 3043, 3111, 3133, 3194, 3199, 3278, 3771
Zero-point energy: 389 kJ/mol
Entropy at 298.15 K (vibrations below 60 cm^-1 counted as 60): 428.0 J/(mol K)
Rotational constants (GHz): 0.991, 0.877, 0.467

Cc1cc(C(=O)O)ccc1B(O)O, C8H9BO4

Harmonic vibrations (cm^-1): 28, 53, 70, 143, 171, 184, 229, 242, 278, 322, 406, 412, 429, 456, 492, 543, 546, 551, 607, 608, 662, 686, 736, 744, 788, 872, 925, 932, 956, 1000, 1010, 1024, 1067, 1100, 1137, 1162, 1196, 1239, 1298, 1312, 1378, 1384, 1398, 1425, 1449, 1493, 1496, 1536, 1606, 1661, 1796, 3054, 3127, 3134, 3195, 3199, 3223, 3780, 3870, 3884
Zero-point energy: 441 kJ/mol
Entropy at 298.15 K (vibrations below 60 cm^-1 counted as 60): 457.7 J/(mol K)
Rotational constants (GHz): 1.833, 0.431, 0.350

Cc1cc(C(=O)O)co1, C6H6O3

Harmonic vibrations (cm^-1): 76, 123, 152, 153, 282, 327, 394, 523, 557, 624, 636, 654, 724, 777, 818, 851, 931, 984, 1015, 1071, 1105, 1176, 1201, 1237, 1278, 1369, 1424, 1452, 1485, 1501, 1599, 1660, 1806, 3050, 3117, 3149, 3275, 3293, 3781
Zero-point energy: 297 kJ/mol
Entropy at 298.15 K (vibrations below 60 cm^-1 counted as 60): 373.2 J/(mol K)
Rotational constants (GHz): 4.566, 1.015, 0.835

Cc1cc(C(=O)O)nc2cccc(O)c12, C11H9NO3

Harmonic vibrations (cm^-1): 63, 75, 112, 157, 184, 238, 254, 290, 293, 306, 377, 378, 431, 480, 484, 523, 540, 581, 610, 617, 656, 657, 734, 746, 760, 803, 829, 835, 884, 914, 958, 986, 1008, 1054, 1067, 1073, 1115, 1160, 1176, 1222, 1235, 1294, 1300, 1350, 1390, 1393, 1420, 1436, 1458, 1491, 1500, 1503, 1568, 1615, 1643, 1668, 1835, 3061, 3138, 3145, 3170, 3201, 3214, 3220, 3602, 3831
Zero-point energy: 480 kJ/mol
Entropy at 298.15 K (vibrations below 60 cm^-1 counted as 60): 453.4 J/(mol K)
Rotational constants (GHz): 1.155, 0.437, 0.318